# Geometry (computed, isolated molecules, Å, at the energy minimum)

## C#C[C@H](C=C)N/C=C\N, C7H10N2

Rotational constants (GHz): 2.685, 0.951, 0.815

19
C#C[C@H](C=C)N/C=C\N C7H10N2
H 1.956 -0.400 -2.422
C 0.691 -1.490 -1.140
H -0.034 -2.290 -1.045
C 1.239 -1.203 -2.317
H -0.103 -0.143 1.770
H 3.295 2.135 -0.187
C 0.985 -0.785 0.159
H -2.344 -0.147 2.273
H 0.980 -1.770 -3.199
H 1.464 -1.510 0.822
H -2.662 1.899 0.228
N -0.272 -0.416 0.809
C -2.094 1.136 0.735
C -1.040 0.567 0.144
C 1.911 0.348 -0.001
N -2.459 0.836 2.062
H -0.761 0.816 -0.868
C 2.647 1.298 -0.103
H -3.399 1.119 2.283

## C#C[C@H](C=C)N/C=C\S, C7H9NS

Rotational constants (GHz): 2.321, 0.684, 0.629

18
C#C[C@H](C=C)N/C=C\S C7H9NS
N -0.180 -0.787 0.142
H 3.838 0.836 -0.359
C 0.025 1.638 0.260
C -0.441 2.677 -0.135
C 2.793 1.045 -0.188
C -2.451 -1.544 -0.217
H -1.713 -0.668 1.542
H -0.854 3.592 -0.480
H -3.430 -1.709 0.202
H -1.655 -3.206 -1.700
H 0.406 0.282 1.797
H 2.402 1.994 -0.529
H -0.045 -0.893 -0.857
H 2.412 -0.792 0.759
C -1.490 -0.974 0.526
S -2.181 -1.989 -1.904
C 2.016 0.159 0.427
C 0.548 0.341 0.713

## C#C[C@H](C=C)N/C=C/S(C)(=O)=O, C8H11NO2S

Rotational constants (GHz): 1.896, 0.367, 0.338

23
C#C[C@H](C=C)N/C=C/S(C)(=O)=O C8H11NO2S
C 3.326 1.692 0.461
H 3.208 1.853 -0.607
H 2.645 2.316 1.032
H -0.702 -1.401 -1.081
C -3.877 -1.005 -0.928
C -1.469 0.538 -1.095
H -1.541 2.620 -1.991
O 3.893 -0.788 0.027
H -1.570 -0.611 1.587
C 1.383 -0.258 0.244
C 0.398 -0.446 1.141
N -0.892 -0.777 0.864
S 2.994 -0.006 0.826
O 2.993 -0.144 2.256
H -4.789 -1.582 -0.889
C -1.406 -0.802 -0.494
C -1.508 1.645 -1.570
H 1.267 -0.294 -0.828
H 4.357 1.871 0.759
H -2.692 -2.519 -0.079
C -2.732 -1.517 -0.489
H -3.924 -0.007 -1.341
H 0.639 -0.375 2.194

## C#C[C@H](C=C)N/C=C/c1ccc(N)cc1, C13H14N2

Rotational constants (GHz): 2.010, 0.216, 0.201

29
C#C[C@H](C=C)N/C=C/c1ccc(N)cc1 C13H14N2
H -1.648 -1.131 -1.715
H -1.250 3.384 5.344
C -1.679 2.176 1.611
H 2.468 -1.162 -0.557
H -1.045 -0.203 0.445
C -2.402 2.804 0.878
H -1.109 -2.508 -3.674
H -1.123 0.395 2.547
C 0.367 -1.004 -0.995
N 0.593 1.352 1.966
H -2.006 3.617 3.668
N 1.301 -3.415 -4.343
H 3.013 -2.504 -2.527
H 0.648 -3.344 -5.105
C -0.621 -1.424 -1.890
H 2.247 -3.321 -4.674
C -1.353 3.053 4.320
C 1.991 -2.186 -2.363
H 1.872 0.742 0.458
C 0.996 -2.582 -3.259
C 1.678 -1.420 -1.250
H 1.079 2.233 2.021
C -0.004 -0.170 0.151
H -0.047 1.423 4.546
H -3.036 3.351 0.226
C -0.762 1.427 2.485
C -0.701 1.979 3.886
C 0.850 0.636 0.801
C -0.319 -2.196 -3.002